Computed conformers of C#Cc1cnc(O[C@H]2[C@H](O)[C@H](C=O)N[C@@H]2C(F)(F)F)c([N+](=O)[O-])n1 (isolated molecules, atoms numbered as in the SMILES, hydrogens last, ±0.004 eV)

conformer	shape	energy above the lowest (eV)
1	N5-C6-O7-C8 -6°; C6-O7-C8-C9 71°; C8-C9-O10-H29 54°; C9-C11-C12-O13 -113°; N14-C15-C16-F17 65°; hydrogen bond O10-H···N5 2.13 Å	0.000
2	N5-C6-O7-C8 -8°; C6-O7-C8-C9 73°; C8-C9-O10-H29 52°; C9-C11-C12-O13 -113°; N14-C15-C16-F17 -175°; hydrogen bond O10-H···N5 2.08 Å	0.000
3	N5-C6-O7-C8 -2°; C6-O7-C8-C9 164°; C8-C9-O10-H29 -66°; C9-C11-C12-O13 -126°; N14-C15-C16-F17 -64°	0.023
4	N5-C6-O7-C8 -2°; C6-O7-C8-C9 169°; C8-C9-O10-H29 -59°; C9-C11-C12-O13 -110°; N14-C15-C16-F17 176°	0.049